**Computed reaction energies (isolated molecules, 298.15 K, from a machine-learned potential, ±0.6 kcal/mol)**

reaction: type, reaction enthalpy (kcal/mol)
NC(CO)C(=O)OCS + water (O) ⇌ NC(CO)C(=O)O + OCS: hydrolysis of the C(=O)-O bond, 3.0
NC(CO)C(=O)OCS ⇌ C=C(N)C(=O)OCS + water (O): loss of water, 3.9